**Conformers of CC(=O)O/C=N/Cc1ccncc1, computed (gas phase, atoms numbered as in the SMILES, hydrogens last, ±0.1 kcal/mol)**

conformer,shape,relative energy (kcal/mol)
1,C1-C2-O4-C5 -178°; C2-O4-C5-N6 -176°; C5-N6-C7-C8 125°; N6-C7-C8-C9 14°,0.00
2,C1-C2-O4-C5 180°; C2-O4-C5-N6 -180°; C5-N6-C7-C8 -124°; N6-C7-C8-C9 159°,0.01